Calculated conformers (gas phase, atoms numbered as in the SMILES, hydrogens last, from a machine-learned potential, ±0.1 kcal/mol)

C[C@H]1CSCCC[C@H]1C(=O)O:

conformer: shape, energy above the lowest (kcal/mol)
1: C7-C8-C9-O10 11°; C8-C9-O11-H25 -179°, 0.00
2: C7-C8-C9-O10 113°; C8-C9-O11-H25 178°, 1.00
3: C7-C8-C9-O10 -160°; C8-C9-O11-H25 178°, 1.64
4: C7-C8-C9-O10 125°; C8-C9-O11-H25 -179°, 2.10
5: C7-C8-C9-O10 12°; C8-C9-O11-H25 -179°, 2.92

C[C@H]1CSCCC[C@@H]1C(=O)O:

1: C7-C8-C9-O10 -90°; C8-C9-O11-H25 -176°, 0.00
2: C7-C8-C9-O10 -144°; C8-C9-O11-H25 176°, 0.53
3: C7-C8-C9-O10 108°; C8-C9-O11-H25 178°, 1.25
4: C7-C8-C9-O10 6°; C8-C9-O11-H25 -179°, 1.30
5: C7-C8-C9-O10 11°; C8-C9-O11-H25 -177°, 1.86

C[C@H]1CSCCCC[C@H]1C(=O)[C@@H]1CCc2ccoc2CC1:

1: C8-C9-C10-O11 -8°; C9-C10-C12-C13 -169°, 0.00
2: C8-C9-C10-O11 138°; C9-C10-C12-C13 -77°, 0.63
3: C8-C9-C10-O11 20°; C9-C10-C12-C13 29°, 0.87
4: C8-C9-C10-O11 22°; C9-C10-C12-C13 31°, 0.88